Computed reaction enthalpies from bond strengths (isolated molecules, 298.15 K, bond dissociation enthalpies in kJ/mol, ±2 kJ/mol)

O=C(O)c1ccc(Br)nc1 + ammonia, N → NC(=O)O + 2-bromopyridine, Brc1ccccn1: ΔH -15.7 kJ/mol
  broken: C-C in O=C(O)c1ccc(Br)nc1 448.4, N-H in ammonia, N 448.6
  formed: C-N in NC(=O)O 435.2, C-H in 2-bromopyridine, Brc1ccccn1 477.5

O=C(O)c1ccc(CO)nc1 + methane, C → Cc1ccc(CO)nc1 + formic acid, O=CO: ΔH 37.4 kJ/mol
  broken: C-C in O=C(O)c1ccc(CO)nc1 449.6, C-H in methane, C 438.0
  formed: C-C in Cc1ccc(CO)nc1 438.6, C-H in formic acid, O=CO 411.6

O=C(O)c1ccc([N+](=O)[O-])cn1 + chlorine, ClCl → O=[N+]([O-])c1ccc(Cl)nc1 + O=C(O)Cl: ΔH -74.3 kJ/mol
  broken: C-C in O=C(O)c1ccc([N+](=O)[O-])cn1 424.4, Cl-Cl in chlorine, ClCl 242.0
  formed: C-Cl in O=[N+]([O-])c1ccc(Cl)nc1 388.7, C-Cl in O=C(O)Cl 352.0

O=Cc1ccc(Br)nc1 + ammonia, N → Nc1ccc(Br)nc1 + formaldehyde, C=O: ΔH 55.8 kJ/mol
  broken: C-C in O=Cc1ccc(Br)nc1 415.0, N-H in ammonia, N 448.6
  formed: C-N in Nc1ccc(Br)nc1 439.3, C-H in formaldehyde, C=O 368.5